**Acidities, computed (isolated molecules, 298.15 K, from a machine-learned potential, ±1.8 kJ/mol)**

NC(=O)NC1CC1:

| ion formed | atom | deprotonation enthalpy (kJ/mol) |
| --- | --- | --- |
| NC(=O)[N-]C1CC1 | N | 1506.7 |
| [NH-]C(=O)NC1CC1 | N | 1518.2 |

NC(=O)NC1CO1:

| ion formed | atom | deprotonation enthalpy (kJ/mol) |
| --- | --- | --- |
| NC(=O)[N-]C1CO1 | N | 1471.7 |
| [NH-]C(=O)NC1CO1 | N | 1492.7 |

NC(=O)NCC(=O)O:

| ion formed | atom | deprotonation enthalpy (kJ/mol) |
| --- | --- | --- |
| NC(=O)NCC(=O)[O-] | O | 1385.1 |
| NC(=O)[N-]CC(=O)O | N | 1421.9 |
| [NH-]C(=O)NCC(=O)O | N | 1430.3 |
| NC(=O)N[CH-]C(=O)O | C | 1477.0 |

NC(=O)NCCO:

| ion formed | atom | deprotonation enthalpy (kJ/mol) |
| --- | --- | --- |
| NC(=O)[N-]CCO | N | 1472.4 |
| [NH-]C(=O)NCCO | N | 1473.0 |